Geometry (computed, gas phase, Å, at the energy minimum)

N#CC[P@@H]CN, C3H7N2P:

Rotational constants (GHz): 4.031, 2.011, 1.614

13
C3H7N2P
H 0.071 -2.060 -0.909
C 0.638 1.433 0.408
H -0.869 -0.567 -0.965
H 1.439 2.160 0.527
C -0.183 -1.152 -0.353
N -1.123 2.264 -1.330
H -1.739 -1.738 0.846
N -0.799 -1.383 0.953
C -0.342 1.926 -0.546
H 1.645 0.103 -1.417
P 1.379 -0.208 -0.065
H 0.158 1.291 1.375
H -0.275 -2.072 1.477

CC(C)[C@@H](C#N)C[SiH3], C6H13NSi:

Rotational constants (GHz): 2.185, 1.119, 0.892

21
C6H13NSi
C -1.388 -1.096 0.273
H -0.630 1.563 2.313
H 1.593 2.163 1.642
C 0.218 -0.127 -2.097
H 0.596 -2.515 -1.027
C 0.514 0.277 -0.715
H 0.657 -2.891 0.695
C 0.879 -2.126 -0.048
H 0.244 2.374 -1.133
H -1.735 -1.382 -0.720
C -0.142 1.637 -0.425
H 1.955 -1.956 -0.048
Si 0.160 2.299 1.306
H 1.599 0.395 -0.653
C 0.114 -0.846 0.263
H -0.220 3.723 1.352
H 0.418 -0.501 1.257
N -0.041 -0.445 -3.179
H -1.626 -1.908 0.959
H -1.948 -0.218 0.593
H -1.217 1.581 -0.607

N=CC[N+](=O)[O-], C2H4N2O2:

Rotational constants (GHz): 8.900, 2.266, 1.981

10
C2H4N2O2
O 1.862 -1.526 0.614
C -0.463 0.770 -0.363
N 0.856 -1.278 -0.025
N -0.518 1.954 0.089
O 0.580 -1.729 -1.127
H -1.028 -0.959 0.764
H 0.269 0.025 1.513
C -0.145 -0.348 0.585
H -0.645 0.485 -1.399
H -0.769 2.606 -0.651

CC(C)c1ccc(S)[nH]1, C7H11NS:

Rotational constants (GHz): 2.851, 0.752, 0.682

20
C7H11NS
H -1.527 2.665 1.006
N -0.169 -0.631 -0.965
H 2.875 -1.595 -1.601
H -1.908 1.494 -0.246
H -0.357 -0.566 2.513
C 1.972 -1.153 -1.218
H -1.458 0.803 2.730
C 0.710 -1.385 -1.709
C 0.507 0.073 -0.006
H -1.156 -0.592 -1.144
H 2.634 0.160 0.471
C -1.086 1.985 0.278
C -0.193 0.960 0.975
C 1.842 -0.236 -0.142
H -1.789 -0.413 1.497
S 0.173 -2.330 -3.075
C -0.994 0.147 1.993
H 0.595 1.497 1.508
H -0.147 -3.452 -2.416
H -0.525 2.569 -0.448

O=C(Cc1ccc(C(F)(F)F)cc1)NO, C9H8F3NO2:

Rotational constants (GHz): 1.513, 0.249, 0.242

23
C9H8F3NO2
H 0.092 -2.546 1.496
H -2.631 1.208 0.496
H -0.620 -0.029 -1.991
H 0.916 2.104 0.040
C 1.801 0.282 0.738
C 2.702 -1.897 1.588
C -0.792 -0.715 0.803
H -2.473 1.002 -3.626
C 1.566 -1.026 1.142
C 0.733 1.087 0.362
H -1.801 -1.104 0.834
F 2.824 -1.905 2.923
O -1.619 0.527 -3.634
H -1.518 2.512 0.142
C -0.572 0.600 0.390
F 3.873 -1.488 1.092
C 0.269 -1.528 1.178
F 2.527 -3.168 1.209
N -1.198 0.724 -2.324
H 2.810 0.667 0.712
O -3.082 1.877 -1.997
C -1.724 1.459 -0.052
C -2.081 1.359 -1.521